## Computed deprotonation enthalpies of CC(C)(C)C1CC(S(C)(=O)=O)OC1=O (gas phase, 298.15 K, from a machine-learned potential, ±0.6 kcal/mol)

| ion formed | atom | deprotonation enthalpy (kcal/mol) |
| --- | --- | --- |
| CC(C)(C)[C-]1CC(S(C)(=O)=O)OC1=O | C | 352.1 |
| [CH2-]S(=O)(=O)C1CC(C(C)(C)C)C(=O)O1 | C | 356.2 |
| CC(C)(C)C1C[C-](S(C)(=O)=O)OC1=O | C | 361.6 |